## Isomers, computed (isolated molecules, 298.15 K)

### C12H16N2O2S (±3 kJ/mol)

{"isomer": "NC(=O)[C@@H]1CCS[C@H](Oc2cccnc2)CC1", "relative_enthalpy_kj_per_mol": 0.0}
{"isomer": "O=C(Nc1ccccc1)[C@@]1(NO)CCCSC1", "relative_enthalpy_kj_per_mol": 95.8}
{"isomer": "CS(=O)(=O)[C@@H]1CCC[C@H]1/N=N/c1ccccc1", "relative_enthalpy_kj_per_mol": 131.7}

### C4H4N2O3 (±1.7 kJ/mol)

{"isomer": "O=C(O)Cc1ncon1", "relative_enthalpy_kj_per_mol": 0.0}
{"isomer": "COC(=O)c1nnco1", "relative_enthalpy_kj_per_mol": 44.5}
{"isomer": "COC(=O)c1ncon1", "relative_enthalpy_kj_per_mol": 72.6}
{"isomer": "COC(=O)c1ncno1", "relative_enthalpy_kj_per_mol": 74.7}
{"isomer": "COC(=O)c1conn1", "relative_enthalpy_kj_per_mol": 116.0}
{"isomer": "COC(=O)c1cnon1", "relative_enthalpy_kj_per_mol": 169.0}

### C13H19N3O2S2Si (±4 kJ/mol)

{"isomer": "C[Si](C)(C)c1ccc(NCc2ccc(S(N)(=O)=O)s2)nc1", "relative_enthalpy_kj_per_mol": 0.0}
{"isomer": "Cc1cc([Si](C)(C)C)c(S(=O)(=O)c2ccsc2)nc1NN", "relative_enthalpy_kj_per_mol": 93.8}

### C8H15NO3Si (±1 kJ/mol)

{"isomer": "C[Si](C)(C)[C@@H]1C(=O)NC(=O)[C@H]1CO", "relative_enthalpy_kj_per_mol": 0.0}
{"isomer": "C[Si](C)(C)[C@@H]1C(=O)NC(=O)[C@@H]1CO", "relative_enthalpy_kj_per_mol": 9.2}

### C15H16N2O5S (±4 kJ/mol)

{"isomer": "CS(=O)(=O)[C@@H]1OCN[C@]1(Cc1ccccc1)C(=O)c1cocn1", "relative_enthalpy_kj_per_mol": 0.0}
{"isomer": "CS[C@@H]1CC[C@H](Oc2cccc(OC(=O)c3ncno3)c2)CO1", "relative_enthalpy_kj_per_mol": 77.1}

### C12H19FN4O4S2 (±1.4 kJ/mol)

{"isomer": "O=S(=O)(NCO[C@@]12CCCCC[C@H]1CNCO2)c1nnc(F)s1", "relative_enthalpy_kj_per_mol": 0.0}
{"isomer": "O=S(=O)(NCO[C@@]12CCCCC[C@@H]1CNCO2)c1nnc(F)s1", "relative_enthalpy_kj_per_mol": 3.4}

### C9H16N2O3 (±1 kJ/mol)

{"isomer": "CN[C@@]1(/C=N/O)CCC[C@@H](C(C)=O)O1", "relative_enthalpy_kj_per_mol": 0.0}
{"isomer": "CN[C@@]1(/C=N/O)CCC[C@H](C(C)=O)O1", "relative_enthalpy_kj_per_mol": 3.2}
{"isomer": "CN[C@@]1(/C=N\\O)CCC[C@@H](C(C)=O)O1", "relative_enthalpy_kj_per_mol": 7.8}

### C5H6BNO3 (±1.9 kJ/mol)

{"isomer": "OB(O)c1cccnc1O", "relative_enthalpy_kj_per_mol": 0.0}
{"isomer": "N#CCC(=O)/C=C\\B(O)O", "relative_enthalpy_kj_per_mol": 107.9}
{"isomer": "N#C[C@@H](C=O)/C=C\\B(O)O", "relative_enthalpy_kj_per_mol": 143.6}
{"isomer": "N#CCC(=C=O)CB(O)O", "relative_enthalpy_kj_per_mol": 144.7}
{"isomer": "O=[N+]([O-])BCc1ccco1", "relative_enthalpy_kj_per_mol": 646.0}
{"isomer": "O=[N+]([O-])CBc1ccco1", "relative_enthalpy_kj_per_mol": 657.7}